**Calculated enthalpies of isomers of C4H3ClO (gas phase, 298.15 K, ±0.16 kcal/mol)**

isomer	relative enthalpy (kcal/mol)
C#C[C@H]1O[C@@H]1Cl	0.0
C#C[C@H]1O[C@H]1Cl	0.9